Electron affinities of radicals (computed, gas phase, 298.15 K, machine-learned potential, ±2 kJ/mol)

radical,anion,electron affinity (kJ/mol)
[O]C1=CC(=O)C=CC1=O,O=C1C=CC(=O)C([O-])=C1,332
N#C[CH]C=NC(=O)CCO,N#C[CH-]C=NC(=O)CCO,340
N#CCC=NC(=O)[CH]CO,N#CCC=NC(=O)[CH-]CO,266
[CH2]C(=O)OCO[N+](=O)[O-],[CH2-]C(=O)OCO[N+](=O)[O-],233
C=C(C)C=CC([NH])=O,C=C(C)C=CC([NH-])=O,286
CN(C)c1ccncc1C([NH])=O,CN(C)c1ccncc1C([NH-])=O,305
C[CH]C(=O)OCC=O,C[CH-]C(=O)OCC=O,188
CCC(=O)O[CH]C=O,CCC(=O)O[CH-]C=O,188
C=CC(Cl)C[O],C=CC(Cl)C[O-],233
[CH2]C(=O)Nc1cccc(OCS(C)(=O)=O)c1,[CH2-]C(=O)Nc1cccc(OCS(C)(=O)=O)c1,236
CC(=O)[N]c1cccc(OCS(C)(=O)=O)c1,CC(=O)[N-]c1cccc(OCS(C)(=O)=O)c1,310
CC(=O)Nc1cccc(O[CH]S(C)(=O)=O)c1,CC(=O)Nc1cccc(O[CH-]S(C)(=O)=O)c1,227
[CH2]S(=O)(=O)COc1cccc(NC(C)=O)c1,[CH2-]S(=O)(=O)COc1cccc(NC(C)=O)c1,259